# Conformers, computed (gas phase, atoms numbered as in the SMILES, hydrogens last, ±0.4 kJ/mol)

## COC(=O)[C@@H](OC(F)(F)F)C(=O)c1cnno1

conformer: shape | energy above the lowest (kJ/mol)
1: C1-O2-C3-O4 2°; O2-C3-C5-O6 56°; C3-C5-O6-C7 -145°; C5-O6-C7-F8 -175°; C3-C5-C11-O12 -108° | 0.0
2: C1-O2-C3-O4 -1°; O2-C3-C5-O6 173°; C3-C5-O6-C7 -95°; C5-O6-C7-F8 174°; C3-C5-C11-O12 109° | 0.1
3: C1-O2-C3-O4 1°; O2-C3-C5-O6 -162°; C3-C5-O6-C7 -150°; C5-O6-C7-F8 65°; C3-C5-C11-O12 -89° | 1.3
4: C1-O2-C3-O4 -4°; O2-C3-C5-O6 163°; C3-C5-O6-C7 -90°; C5-O6-C7-F8 -66°; C3-C5-C11-O12 -3° | 1.4
5: C1-O2-C3-O4 2°; O2-C3-C5-O6 30°; C3-C5-O6-C7 -126°; C5-O6-C7-F8 -179°; C3-C5-C11-O12 119° | 1.5

## COC(=O)[C@@H](OC)c1cnc[nH]1

1: C1-O2-C3-O4 1°; O2-C3-C5-O6 108°; C3-C5-O6-C7 -172°; C3-C5-C8-C9 135°; hydrogen bond N12-H···O4 2.30 Å | 0.0
2: C1-O2-C3-O4 -3°; O2-C3-C5-O6 139°; C3-C5-O6-C7 -65°; C3-C5-C8-C9 121° | 1.5
3: C1-O2-C3-O4 1°; O2-C3-C5-O6 -48°; C3-C5-O6-C7 -63°; C3-C5-C8-C9 109° | 5.8
4: C1-O2-C3-O4 1°; O2-C3-C5-O6 47°; C3-C5-O6-C7 65°; C3-C5-C8-C9 -180°; hydrogen bond N12-H···O4 2.04 Å | 9.7

## COC(=O)[C@@H](O[C@@H]1CCC[C@@H]([C@H](C)OC)C1)c1ccncn1

1: C1-O2-C3-O4 -2°; O2-C3-C5-O6 135°; C3-C5-O6-C7 -59°; C5-O6-C7-C8 -111°; C10-C11-C12-C13 -173°; O6 on C7 equatorial; C12 on C11 axial | 0.0
2: C1-O2-C3-O4 -2°; O2-C3-C5-O6 158°; C3-C5-O6-C7 -148°; C5-O6-C7-C8 -67°; C10-C11-C12-C13 -57°; O6 on C7 equatorial; C12 on C11 axial | 5.6
3: C1-O2-C3-O4 -2°; O2-C3-C5-O6 131°; C3-C5-O6-C7 -82°; C5-O6-C7-C8 -168°; C10-C11-C12-C13 -176° | 16.2
4: C1-O2-C3-O4 1°; O2-C3-C5-O6 -18°; C3-C5-O6-C7 -148°; C5-O6-C7-C8 -69°; C10-C11-C12-C13 -55°; O6 on C7 equatorial; C12 on C11 axial | 17.5
5: C1-O2-C3-O4 2°; O2-C3-C5-O6 -15°; C3-C5-O6-C7 74°; C5-O6-C7-C8 -136°; C10-C11-C12-C13 -55° | 20.7

## COC(=O)[C@@H](O[C@@H]1CCC[C@H]([C@@H](C)OC)C1)c1ccncn1

1: C1-O2-C3-O4 -4°; O2-C3-C5-O6 153°; C3-C5-O6-C7 -68°; C5-O6-C7-C8 -82°; C10-C11-C12-C13 -64°; O6 on C7 equatorial; C12 on C11 equatorial | 0.0
2: C1-O2-C3-O4 2°; O2-C3-C5-O6 88°; C3-C5-O6-C7 -160°; C5-O6-C7-C8 -158°; C10-C11-C12-C13 54°; O6 on C7 equatorial; C12 on C11 equatorial | 1.8
3: C1-O2-C3-O4 -3°; O2-C3-C5-O6 137°; C3-C5-O6-C7 -86°; C5-O6-C7-C8 -171°; C10-C11-C12-C13 -60°; O6 on C7 equatorial; C12 on C11 equatorial | 1.9
4: C1-O2-C3-O4 2°; O2-C3-C5-O6 82°; C3-C5-O6-C7 -140°; C5-O6-C7-C8 -67°; C10-C11-C12-C13 55°; O6 on C7 equatorial; C12 on C11 equatorial | 2.8
5: C1-O2-C3-O4 -2°; O2-C3-C5-O6 -176°; C3-C5-O6-C7 -175°; C5-O6-C7-C8 -167°; C10-C11-C12-C13 -56°; O6 on C7 equatorial; C12 on C11 equatorial | 15.5

## COC(=O)[C@@H](O[C@@H]1CCC[C@H]([C@H](C)OC)C1)c1ccncn1

1: C1-O2-C3-O4 -2°; O2-C3-C5-O6 143°; C3-C5-O6-C7 -88°; C5-O6-C7-C8 -171°; C10-C11-C12-C13 64°; O6 on C7 equatorial; C12 on C11 equatorial | 0.0
2: C1-O2-C3-O4 -2°; O2-C3-C5-O6 -55°; C3-C5-O6-C7 -73°; C5-O6-C7-C8 -156°; C10-C11-C12-C13 -66°; O6 on C7 equatorial; C12 on C11 equatorial | 1.6
3: C1-O2-C3-O4 -2°; O2-C3-C5-O6 -56°; C3-C5-O6-C7 -78°; C5-O6-C7-C8 -169°; C10-C11-C12-C13 58° | 19.7
4: C1-O2-C3-O4 -4°; O2-C3-C5-O6 145°; C3-C5-O6-C7 -65°; C5-O6-C7-C8 -65°; C10-C11-C12-C13 70° | 21.4
5: C1-O2-C3-O4 2°; O2-C3-C5-O6 84°; C3-C5-O6-C7 -171°; C5-O6-C7-C8 -179°; C10-C11-C12-C13 175° | 25.1

## COC(=O)[C@@H](O[C@@H]1CCC[C@@]1(NN)C(=O)O)c1cnc(C)cn1

1: C1-O2-C3-O4 -4°; O2-C3-C5-O6 171°; C3-C5-O6-C7 -80°; C5-O6-C7-C8 -80°; C10-C11-N12-N13 -173°; hydrogen bond N13-H···O4 2.05 Å | 0.0
2: C1-O2-C3-O4 -2°; O2-C3-C5-O6 160°; C3-C5-O6-C7 -75°; C5-O6-C7-C8 -79°; C10-C11-N12-N13 -172°; hydrogen bond N13-H···O4 2.07 Å | 1.4
3: C1-O2-C3-O4 1°; O2-C3-C5-O6 -13°; C3-C5-O6-C7 -74°; C5-O6-C7-C8 -74°; C10-C11-N12-N13 -171° | 11.3
4: C1-O2-C3-O4 -2°; O2-C3-C5-O6 152°; C3-C5-O6-C7 -163°; C5-O6-C7-C8 -80°; C10-C11-N12-N13 67° | 23.7
5: C1-O2-C3-O4 -4°; O2-C3-C5-O6 172°; C3-C5-O6-C7 93°; C5-O6-C7-C8 -71°; C10-C11-N12-N13 -168° | 27.1